**Reaction thermochemistry (calculated, isolated molecules, 298.15 K, ±3 kJ/mol)**

{"reaction": "C1CC2COCC2CO1 + chlorine (ClCl) -> ClC1OCC2CCOCC21 + hydrogen chloride (Cl)", "heat_of_reaction_kj_per_mol": -144.3, "gibbs_energy_of_reaction_kj_per_mol": -141.4, "log10_k": 24.8}
{"reaction": "C1CC2COCC2CO1 + chlorine (ClCl) -> ClC12COCCC1COC2 + hydrogen chloride (Cl)", "heat_of_reaction_kj_per_mol": -136.4, "gibbs_energy_of_reaction_kj_per_mol": -133.0, "log10_k": 23.3}
{"reaction": "C1CC2COCC2S1 + hydrogen peroxide (OO) -> O=S1CCC2COCC21 + water (O)", "heat_of_reaction_kj_per_mol": -218.6, "gibbs_energy_of_reaction_kj_per_mol": -213.2, "log10_k": 37.3}
{"reaction": "C1CC2COCC2S1 + chlorine (ClCl) -> ClC12COCC1CCS2 + hydrogen chloride (Cl)", "heat_of_reaction_kj_per_mol": -122.1, "gibbs_energy_of_reaction_kj_per_mol": -119.6, "log10_k": 21.0}
{"reaction": "C1CC2COCC2S1 + chlorine (ClCl) -> ClC12CCSC1COC2 + hydrogen chloride (Cl)", "heat_of_reaction_kj_per_mol": -129.4, "gibbs_energy_of_reaction_kj_per_mol": -126.9, "log10_k": 22.2}
{"reaction": "C1CC2COCCC2N1 + chlorine (ClCl) -> ClC1OCCC2NCCC21 + hydrogen chloride (Cl)", "heat_of_reaction_kj_per_mol": -138.9, "gibbs_energy_of_reaction_kj_per_mol": -136.2, "log10_k": 23.9}
{"reaction": "C1CC2COCCC2N1 + chlorine (ClCl) -> ClC1CC2COCCC2N1 + hydrogen chloride (Cl)", "heat_of_reaction_kj_per_mol": -153.0, "gibbs_energy_of_reaction_kj_per_mol": -150.4, "log10_k": 26.3}
{"reaction": "C1CC2COCNC2C1 + chlorine (ClCl) -> ClC1OCNC2CCCC21 + hydrogen chloride (Cl)", "heat_of_reaction_kj_per_mol": -143.5, "gibbs_energy_of_reaction_kj_per_mol": -141.1, "log10_k": 24.7}
{"reaction": "C1CC2COCNC2C1 + chlorine (ClCl) -> ClC12CCCC1COCN2 + hydrogen chloride (Cl)", "heat_of_reaction_kj_per_mol": -157.3, "gibbs_energy_of_reaction_kj_per_mol": -154.0, "log10_k": 27.0}
{"reaction": "C1CC2COCOC2C1 + chlorine (ClCl) -> ClC1CC2COCOC2C1 + hydrogen chloride (Cl)", "heat_of_reaction_kj_per_mol": -130.4, "gibbs_energy_of_reaction_kj_per_mol": -126.7, "log10_k": 22.2}
{"reaction": "C1CC2COCOC2C1 + chlorine (ClCl) -> ClC1CCC2OCOCC12 + hydrogen chloride (Cl)", "heat_of_reaction_kj_per_mol": -132.6, "gibbs_energy_of_reaction_kj_per_mol": -130.1, "log10_k": 22.8}
{"reaction": "C1CC2COCOC2O1 + chlorine (ClCl) -> ClC12CCOC1OCOC2 + hydrogen chloride (Cl)", "heat_of_reaction_kj_per_mol": -132.6, "gibbs_energy_of_reaction_kj_per_mol": -128.5, "log10_k": 22.5}
{"reaction": "C1CC2COCOC2O1 + chlorine (ClCl) -> ClC1COC2OCOCC12 + hydrogen chloride (Cl)", "heat_of_reaction_kj_per_mol": -123.6, "gibbs_energy_of_reaction_kj_per_mol": -121.0, "log10_k": 21.2}
{"reaction": "C1CC2COCSCC2C1 + hydrogen peroxide (OO) -> O=S1COCC2CCCC2C1 + water (O)", "heat_of_reaction_kj_per_mol": -205.6, "gibbs_energy_of_reaction_kj_per_mol": -200.3, "log10_k": 35.1}
{"reaction": "C1CC2COCSCC2C1 + chlorine (ClCl) -> ClC1CCC2COCSCC12 + hydrogen chloride (Cl)", "heat_of_reaction_kj_per_mol": -128.3, "gibbs_energy_of_reaction_kj_per_mol": -128.0, "log10_k": 22.4}
{"reaction": "C1CC2COCSCC2C1 + chlorine (ClCl) -> ClC1CC2COCSCC2C1 + hydrogen chloride (Cl)", "heat_of_reaction_kj_per_mol": -130.7, "gibbs_energy_of_reaction_kj_per_mol": -128.6, "log10_k": 22.5}
{"reaction": "C1CC2CONC2N1 + chlorine (ClCl) -> ClC12NCCC1CON2 + hydrogen chloride (Cl)", "heat_of_reaction_kj_per_mol": -131.6, "gibbs_energy_of_reaction_kj_per_mol": -128.7, "log10_k": 22.6}
{"reaction": "C1CC2CONC2N1 + chlorine (ClCl) -> ClC12CCNC1NOC2 + hydrogen chloride (Cl)", "heat_of_reaction_kj_per_mol": -119.1, "gibbs_energy_of_reaction_kj_per_mol": -115.7, "log10_k": 20.3}
{"reaction": "C1CC2COSC2N1 + chlorine (ClCl) -> ClC1CNC2SOCC12 + hydrogen chloride (Cl)", "heat_of_reaction_kj_per_mol": -127.7, "gibbs_energy_of_reaction_kj_per_mol": -125.6, "log10_k": 22.0}
{"reaction": "C1CC2COSC2N1 + chlorine (ClCl) -> ClC12NCCC1COS2 + hydrogen chloride (Cl)", "heat_of_reaction_kj_per_mol": -126.6, "gibbs_energy_of_reaction_kj_per_mol": -124.6, "log10_k": 21.8}
{"reaction": "C1CC2CSC2C1 + chlorine (ClCl) -> ClC1CCC2SCC12 + hydrogen chloride (Cl)", "heat_of_reaction_kj_per_mol": -131.9, "gibbs_energy_of_reaction_kj_per_mol": -129.3, "log10_k": 22.7}
{"reaction": "C1CC2CSC2C1 + chlorine (ClCl) -> ClC1CC2CSC2C1 + hydrogen chloride (Cl)", "heat_of_reaction_kj_per_mol": -128.4, "gibbs_energy_of_reaction_kj_per_mol": -126.9, "log10_k": 22.2}
{"reaction": "C1CC2CSC2C1 + hydrogen peroxide (OO) -> O=S1CC2CCCC21 + water (O)", "heat_of_reaction_kj_per_mol": -224.0, "gibbs_energy_of_reaction_kj_per_mol": -218.7, "log10_k": 38.3}
{"reaction": "C1CC2CSCC2N1 + hydrogen peroxide (OO) -> O=S1CC2CCNC2C1 + water (O)", "heat_of_reaction_kj_per_mol": -223.0, "gibbs_energy_of_reaction_kj_per_mol": -216.0, "log10_k": 37.8}
{"reaction": "C1CC2CSCC2N1 + chlorine (ClCl) -> ClC1SCC2NCCC21 + hydrogen chloride (Cl)", "heat_of_reaction_kj_per_mol": -120.9, "gibbs_energy_of_reaction_kj_per_mol": -117.1, "log10_k": 20.5}
{"reaction": "C1CC2CSCC2N1 + chlorine (ClCl) -> ClC12CSCC1CCN2 + hydrogen chloride (Cl)", "heat_of_reaction_kj_per_mol": -148.7, "gibbs_energy_of_reaction_kj_per_mol": -148.8, "log10_k": 26.1}